Enthalpies of isomers, calculated (isolated molecules, 298.15 K, ±0.3 kcal/mol):

C16H24N4O4

isomer,enthalpy above the lowest of these (kcal/mol)
CC(=O)[C@@H](N)[C@@H]1CCO[C@H]2C[C@H](COc3cc(/C=N/O)[nH]n3)C[C@@H]12,2.4
CC(=O)[C@@H](N)[C@@H]1CCO[C@@H]2C[C@H](COc3cc(/C=N/O)[nH]n3)C[C@@H]12,2.3
CC(=O)[C@@H](N)[C@H]1CCO[C@@H]2C[C@@H](COc3cc(/C=N\O)[nH]n3)C[C@H]12,0.7
CC(=O)[C@@H](N)[C@@H]1CCO[C@H]2C[C@@H](COc3cc(/C=N\O)[nH]n3)C[C@@H]12,0.0

C13H22S

isomer,enthalpy above the lowest of these (kcal/mol)
C1CC[C@@H]2C[C@H]3CCCC[C@]23CSC1,17.4
C1CC[C@@H]2C[C@@H]3CCCC[C@@]23CSC1,9.6
C1CC[C@@H]2C[C@@H]3CCCC[C@]23CSC1,1.0
C1CC[C@@H]2C[C@H]3CCCC[C@@]23CSC1,0.0

C14H16S

isomer,enthalpy above the lowest of these (kcal/mol)
C=C[C@@H](S/C=C\c1ccccc1)C1CC1,0.6
C=C[C@@H](S/C=C/c1ccccc1)C1CC1,0.0

C13H20N4OS

isomer,enthalpy above the lowest of these (kcal/mol)
C[C@@H](c1nc[nH]n1)[C@@H]1C[C@@H]2CC[C@H]3OC[C@@H]3S[C@@H]2N1,3.5
C[C@@H](c1nc[nH]n1)[C@H]1C[C@@H]2CC[C@@H]3OC[C@H]3S[C@H]2N1,2.3
C[C@@H](c1nc[nH]n1)[C@@H]1C[C@H]2CC[C@@H]3OC[C@H]3S[C@@H]2N1,1.1
C[C@@H](c1nc[nH]n1)[C@@H]1C[C@H]2CC[C@H]3OC[C@H]3S[C@H]2N1,0.0

C8H14N2O3

isomer,enthalpy above the lowest of these (kcal/mol)
COC(=O)[C@@H]1CCC[C@H](C(N)=O)N1,0.4
COC(=O)[C@@H]1CCC[C@@H](C(N)=O)N1,0.0

C8H11ClN4OS2

isomer,enthalpy above the lowest of these (kcal/mol)
CC(=O)N[C@@H](c1nsc(Cl)n1)[C@@H]1CNSC1,0.7
CC(=O)N[C@@H](c1nsc(Cl)n1)[C@H]1CNSC1,0.0